**Bond dissociation enthalpy by substituent, computed (gas phase, 298.15 K, from a machine-learned potential, ±0.5 kcal/mol)**

substituent: molecule, product, bond dissociation enthalpy (kcal/mol)
- 2-furyl: O=C(Nc1ccco1)NC1CC1, O=[C]NC1CC1 + [NH]c1ccco1, 70.9
- acetoxy: CC(=O)ONC(=O)NC1CC1, CC(=O)O[NH] + O=[C]NC1CC1, 79.3
- ethyl: CCNC(=O)NC1CC1, CC[NH] + O=[C]NC1CC1, 95.2
- isopropyl: CC(C)NC(=O)NC1CC1, CC(C)[NH] + O=[C]NC1CC1, 96.0
- H: NC(=O)NC1CC1, [NH2] + O=[C]NC1CC1, 97.7
- silyl: O=C(N[SiH3])NC1CC1, O=[C]NC1CC1 + [NH][SiH3], 104.7

- vinyl: C=CCC(=C=O)C(N)=O, [CH2]C=C + NC(=O)[C]=C=O, 80.3
- methyl: CCC(=C=O)C(N)=O, [CH2]C + NC(=O)[C]=C=O, 94.3
- H: CC(=C=O)C(N)=O, [CH3] + NC(=O)[C]=C=O, 94.8
- hydroxymethyl: NC(=O)C(=C=O)CCO, NC(=O)[C]=C=O + [CH2]CO, 96.8
- fluoro: NC(=O)C(=C=O)CF, NC(=O)[C]=C=O + [CH2]F, 97.0
- methoxymethyl: COCCC(=C=O)C(N)=O, [CH2]COC + NC(=O)[C]=C=O, 97.3

- dimethylamino: C=CCC#CCN(C)C, [CH2]C=C + [C]#CCN(C)C, 109.1
- aminomethyl: C=CCC#CCCN, [CH2]C=C + [C]#CCCN, 109.5
- isopropyl: C=CCC#CCC(C)C, [CH2]C=C + [C]#CCC(C)C, 109.6
- cyclopropyl: C=CCC#CCC1CC1, [CH2]C=C + [C]#CCC1CC1, 110.0
- vinyl: C=CCC#CCC=C, [CH2]C=C + [C]#CCC=C, 110.0
- methylthio: C=CCC#CCSC, [CH2]C=C + [C]#CCSC, 110.3
- mercapto: C=CCC#CCS, [CH2]C=C + [C]#CCS, 110.4
- acetyl: C=CCC#CCC(C)=O, [CH2]C=C + [C]#CCC(C)=O, 110.4
- chloro: C=CCC#CCCl, [CH2]C=C + [C]#CCCl, 111.1
- bromo: C=CCC#CCBr, [CH2]C=C + [C]#CCBr, 111.3
- methylsulfonyl: C=CCC#CCS(C)(=O)=O, [CH2]C=C + [C]#CCS(C)(=O)=O, 112.4
- nitro: C=CCC#CC[N+](=O)[O-], [CH2]C=C + [C]#CC[N+](=O)[O-], 113.0